Electron affinities of radicals, calculated (isolated molecules, 298.15 K, from a machine-learned potential, ±0.02 eV)

{"radical": "O=[N+]([O-])C1=CN=C[N]1", "anion": "O=[N+]([O-])c1cnc[n-]1", "electron_affinity_ev": 3.804}